# Calculated geometry (gas phase, Å, at the energy minimum)

34
C10H19NO3S
C 1.79 -0.16 -1.21
C 0.34 0.75 0.67
S -2.37 0.22 -1.37
H 2.85 1.72 -1.31
H -0.18 -1.17 1.09
C 2.90 0.78 -0.75
H 1.84 -0.31 -2.29
C -0.87 1.62 1.03
H 0.33 1.39 -1.33
H -2.94 1.75 1.43
C -2.20 0.95 1.36
H -0.49 -0.48 -2.54
O -0.57 -1.75 -0.93
C -0.67 -0.45 -1.46
H -2.33 -2.54 -1.69
H -2.30 -1.09 0.59
C -2.71 -0.10 0.38
H -1.00 2.33 0.21
C -1.26 -2.73 -1.68
O 0.13 -0.26 2.79
O 1.44 1.60 0.99
N 0.48 -0.49 1.43
C 2.73 1.06 0.72
H 1.91 -1.14 -0.74
H -1.05 -3.69 -1.21
H -3.79 -0.19 0.45
H 0.97 -0.31 3.24
C 0.42 0.42 -0.84
H 3.43 1.82 1.07
H -0.89 -2.75 -2.71
H 2.88 0.15 1.30
H -0.57 2.20 1.90
H -2.14 0.49 2.34
H 3.88 0.34 -0.93
SMILES: CO[C@H]1SCCC[C@]2(NO)OCCC[C@@H]12

53
C17H31F2NOS
H -2.60 -3.89 -0.22
H -0.88 -4.03 -0.58
H 1.30 3.29 -2.09
H 3.95 -0.50 2.12
C -0.12 -1.45 -0.37
H -0.65 0.07 1.02
H -2.03 1.55 1.27
C -2.68 -1.11 -0.31
H -2.49 -2.75 1.82
H 1.09 -1.29 1.97
H -0.75 -3.04 1.80
H -1.03 3.47 2.72
H -1.97 -3.26 -1.73
H -1.52 1.62 -1.09
H -1.38 -1.43 2.14
H -2.70 -0.87 -1.37
H -2.14 3.21 0.77
H -0.24 -2.35 -2.31
C -1.53 -2.32 1.53
S 1.70 0.96 2.55
C 1.34 -0.41 1.37
C -1.75 -3.38 -0.67
F 2.71 2.32 -3.09
H -0.52 3.04 -0.90
H 1.08 0.51 -3.71
C 0.47 1.22 -0.35
C -1.51 -2.04 0.03
C 0.08 1.68 2.95
H -3.62 -1.60 -0.04
C 0.13 -1.42 -1.88
H 2.05 0.41 -1.53
C 3.55 -1.23 1.40
H 1.21 -1.42 -2.06
H -0.65 0.88 3.07
C -1.43 2.40 0.92
H -2.63 -0.17 0.24
C 0.41 0.77 -2.88
O 2.50 -0.67 0.63
H 1.15 1.75 0.33
H 4.34 -1.51 0.71
C -0.47 2.80 2.05
H 3.21 -2.11 1.94
C 1.25 1.14 -1.66
F 2.83 2.76 -0.95
H 0.25 2.08 3.94
C 1.96 2.44 -1.95
C -0.78 2.08 -0.43
H -0.18 1.64 -3.20
C 0.21 -0.12 0.39
H 0.36 3.40 1.66
H -0.96 -0.62 -3.41
H 0.60 -2.20 -0.00
N -0.52 -0.30 -2.56
SMILES: CO[C@H]1SCCCC[C@H]2[C@H]1[C@@H](C(C)(C)C)CNC[C@H]2C(F)F